**Conformers of CN(CCCO)COc1c(S)n[nH]c1F (calculated, isolated molecules, atoms numbered as in the SMILES, hydrogens last, ±0.1 kcal/mol)**

conformer	shape	ΔE (kcal/mol)
1	C1-N2-C3-C4 -169°; N2-C3-C4-C5 61°; C3-C4-C5-O6 -67°; C4-C5-O6-H25 51°; C1-N2-C7-O8 -67°; hydrogen bond O6-H···N2 2.06 Å	0.00
2	C1-N2-C3-C4 -166°; N2-C3-C4-C5 61°; C3-C4-C5-O6 -67°; C4-C5-O6-H25 50°; C1-N2-C7-O8 -65°; hydrogen bond O6-H···N2 2.05 Å	1.32
3	C1-N2-C3-C4 -176°; N2-C3-C4-C5 172°; C3-C4-C5-O6 -64°; C4-C5-O6-H25 180°; C1-N2-C7-O8 -69°	2.55
4	C1-N2-C3-C4 -66°; N2-C3-C4-C5 -56°; C3-C4-C5-O6 -180°; C4-C5-O6-H25 62°; C1-N2-C7-O8 -66°	2.81
5	C1-N2-C3-C4 171°; N2-C3-C4-C5 -46°; C3-C4-C5-O6 -44°; C4-C5-O6-H25 71°; C1-N2-C7-O8 65°	2.88